Heats of reaction (computed, gas phase, 298.15 K, ±0.7 kcal/mol)

reaction                                                                       type                                              reaction enthalpy (kcal/mol)  Gibbs energy of reaction (kcal/mol)
CC(C)(C)N1CCN(O)CC1 + C = CC + CC(C)N1CCN(O)CC1                                exchange of groups with methane                   3.7                           2.3
CC(C)(C)N1CCN(O)CC1 + ClCl = CC(C)(C)N1CCN(O)CC1Cl + Cl                        chlorination of a saturated carbon                -34.8                         -33.8
OCCC(CO)C1CC1 + C = CCO + OCCCC1CC1                                            exchange of groups with methane                   5.5                           2.4
OCCC(CO)C1CC1 + [H][H] = CC(C)C(CO)CCO                                         opening of the three-membered ring with hydrogen  -34.7                         -26.7
CS(=O)(=O)CNc1cccc(C=O)c1 + C = C=O + Cc1cccc(NCS(C)(=O)=O)c1                  exchange of groups with methane                   12.5                          10.3
CS(=O)(=O)CNc1cccc(C=O)c1 + ClCl = CS(=O)(=O)CNc1ccc(Cl)c(C=O)c1 + Cl          chlorination of the aromatic ring                 -25.9                         -25.6
C=Cc1ccc2ccc(S)cc2n1 + O[N+](=O)[O-] = C=Cc1cc([N+](=O)[O-])c2ccc(S)cc2n1 + O  nitration of the aromatic ring with nitric acid   -25.3                         -23.9
C=Cc1ccc2ccc(S)cc2n1 + Br = Sc1ccc2ccc(CCBr)nc2c1                              addition of hydrogen bromide to the C=C bond      -15.7                         -4.5
CCc1cccc(S(=O)(=O)NCO)c1 = CCc1cccc(S(=O)(=O)NC=O)c1 + [H][H]                  loss of hydrogen from the alcohol                 11.0                          1.9
CCc1cccc(S(=O)(=O)NCO)c1 + C = CC + Cc1cccc(S(=O)(=O)NCO)c1                    exchange of groups with methane                   2.8                           1.3
C#Cc1cccc(C)c1 + ClCl = C#Cc1ccc(Cl)c(C)c1 + Cl                                chlorination of the aromatic ring                 -30.1                         -29.0
C#Cc1cccc(C)c1 + ClCl = C#Cc1cccc(CCl)c1 + Cl                                  chlorination of a saturated carbon                -26.9                         -25.9